## Bonds broken and formed (calculated, isolated molecules, 298.15 K, bond dissociation enthalpies in kcal/mol, ±0.6 kcal/mol)

O=C(CC(F)(F)F)Nc1cccc(Cl)c1 + hydrogen fluoride, F -> O=C(CF)Nc1cccc(Cl)c1 + fluoroform, FC(F)F; broken C-C in O=C(CC(F)(F)F)Nc1cccc(Cl)c1 94.1, F-H in hydrogen fluoride, F 136.3; formed C-F in O=C(CF)Nc1cccc(Cl)c1 108.1, C-H in fluoroform, FC(F)F 106.6; ΔH 230.4 - 214.7 = 15.7 kcal/mol

O=C(CC(F)(F)F)Nc1ccccc1 + hydrogen fluoride, F -> fluorobenzene, Fc1ccccc1 + NC(=O)CC(F)(F)F; broken C-N in O=C(CC(F)(F)F)Nc1ccccc1 111.4, F-H in hydrogen fluoride, F 136.3; formed C-F in fluorobenzene, Fc1ccccc1 126.6, N-H in NC(=O)CC(F)(F)F 113.8; ΔH 247.7 - 240.4 = 7.3 kcal/mol

O=C(CC1CC1)Nc1cccc(CO)c1 + chloromethane, CCl -> CNc1cccc(CO)c1 + O=C(Cl)CC1CC1; broken N-C in O=C(CC1CC1)Nc1cccc(CO)c1 84.4, C-Cl in chloromethane, CCl 83.6; formed N-C in CNc1cccc(CO)c1 72.2, C-Cl in O=C(Cl)CC1CC1 84.7; ΔH 168.0 - 156.9 = 11.1 kcal/mol